Enthalpies of isomers, calculated (isolated molecules, 298.15 K)

C15H19N5O (±0.3 kcal/mol)

isomer                                          enthalpy above the lowest of these (kcal/mol)
N[C@@H](CN[C@H]1CCc2nnoc21)[C@H]1CNc2ccccc21    2.0
N[C@@H](CN[C@H]1CCc2nnoc21)[C@@H]1CNc2ccccc21   1.5
N[C@@H](CN[C@@H]1CCc2nnoc21)[C@H]1CNc2ccccc21   1.2
N[C@@H](CN[C@@H]1CCc2nnoc21)[C@@H]1CNc2ccccc21  0.0

C12H14O5S (±0.8 kcal/mol)

isomer                                     enthalpy above the lowest of these (kcal/mol)
COc1ccc(C(=O)/C=C/[C@@H](O)S(C)(=O)=O)cc1  7.3
COc1ccc(CC(=O)/C=C(\O)S(C)(=O)=O)cc1       2.7
COc1ccc(/C=C/C(=O)OCS(C)(=O)=O)cc1         0.0

C14H19F3N3O2P (±0.3 kcal/mol)

isomer                                                    enthalpy above the lowest of these (kcal/mol)
CC(=O)N(C)[C@]1(OC(F)(F)F)[C@@H](P(C)C)c2cnncc2[C@@H]1C   4.1
CC(=O)N(C)[C@@]1(OC(F)(F)F)[C@@H](C)c2cnncc2[C@H]1P(C)C   1.8
CC(=O)N(C)[C@@]1(OC(F)(F)F)[C@@H](P(C)C)c2cnncc2[C@@H]1C  0.7
CC(=O)N(C)[C@@]1(OC(F)(F)F)[C@H](C)c2cnncc2[C@@H]1P(C)C   0.0

C6H9FO2 (±0.19 kcal/mol)

isomer                      enthalpy above the lowest of these (kcal/mol)
CC(=O)[C@@H]1C[C@@H](F)CO1  1.0
CC(=O)[C@@H]1C[C@H](F)CO1   0.0